Vibrations (computed, isolated molecules, harmonic)

C#Cc1ccc(C=C)nn1, C8H6N2

Harmonic vibrations (cm^-1): 62, 108, 129, 229, 231, 360, 405, 416, 500, 539, 546, 647, 652, 666, 670, 714, 807, 839, 871, 970, 996, 1012, 1042, 1060, 1121, 1158, 1239, 1252, 1329, 1344, 1444, 1454, 1577, 1622, 1682, 2175, 3160, 3172, 3195, 3216, 3262, 3463
Zero-point energy: 73.4 kcal/mol
Entropy at 298.15 K (vibrations below 60 cm^-1 counted as 60): 384.5 J/(mol K)
Rotational constants (GHz): 4.996, 0.764, 0.662

C#Cc1ccc(OC)nn1, C7H6N2O

Harmonic vibrations (cm^-1): 79, 132, 133, 198, 250, 256, 377, 410, 484, 505, 557, 570, 643, 646, 671, 735, 782, 841, 858, 998, 1048, 1054, 1119, 1185, 1190, 1210, 1252, 1325, 1366, 1448, 1495, 1505, 1509, 1587, 1639, 2175, 3063, 3146, 3176, 3209, 3225, 3462
Zero-point energy: 73.6 kcal/mol
Entropy at 298.15 K (vibrations below 60 cm^-1 counted as 60): 385.2 J/(mol K)
Rotational constants (GHz): 4.824, 0.764, 0.663

C#Cc1ccc(S)nn1, C6H4N2S

Harmonic vibrations (cm^-1): 78, 132, 216, 274, 275, 361, 374, 436, 523, 551, 605, 649, 659, 673, 774, 814, 852, 912, 996, 1052, 1094, 1155, 1178, 1247, 1329, 1431, 1567, 1616, 2176, 2708, 3200, 3218, 3463
Zero-point energy: 52.3 kcal/mol
Entropy at 298.15 K (vibrations below 60 cm^-1 counted as 60): 370.7 J/(mol K)
Rotational constants (GHz): 5.840, 0.738, 0.655

C#Cc1ccc(SC)nn1, C7H6N2S

Harmonic vibrations (cm^-1): 69, 85, 122, 173, 202, 221, 331, 360, 394, 439, 527, 552, 603, 645, 658, 671, 743, 773, 813, 850, 983, 994, 998, 1049, 1083, 1168, 1183, 1247, 1319, 1361, 1434, 1464, 1480, 1559, 1620, 2174, 3065, 3164, 3171, 3198, 3217, 3462
Zero-point energy: 70.9 kcal/mol
Entropy at 298.15 K (vibrations below 60 cm^-1 counted as 60): 404.6 J/(mol K)
Rotational constants (GHz): 4.058, 0.605, 0.528

C=Cc1ccc(C#N)nn1, C7H5N3

Harmonic vibrations (cm^-1): 63, 110, 136, 234, 240, 367, 404, 428, 507, 551, 560, 654, 664, 710, 805, 839, 874, 978, 999, 1011, 1043, 1060, 1126, 1162, 1238, 1251, 1331, 1350, 1446, 1457, 1581, 1620, 1682, 2291, 3163, 3175, 3201, 3220, 3265
Zero-point energy: 66.9 kcal/mol
Entropy at 298.15 K (vibrations below 60 cm^-1 counted as 60): 379.8 J/(mol K)
Rotational constants (GHz): 4.993, 0.765, 0.663